Tautomeric equilibria (computed, isolated molecules, 298.15 K, ±0.4 kcal/mol)

tautomer A: tautomer B, ΔH (A to B) (kcal/mol), ΔG (A to B) (kcal/mol)
O=C(O)COS(=O)(=O)O: O=S(=O)(O)OC=C(O)O, 26.9, 26.3
O=C(S)C=CC(O)F: OC(=S)C=CC(O)F, 2.7, 3.1
COCC(=O)NCCO: COC=C(O)NCCO, 26.7, 26.5
COCC(=O)NCCO: COCC(O)=NCCO, 14.6, 14.8
CC(S)CC[N+](=O)[O-]: CC(S)CC=[N+]([O-])O, 11.7, 11.1
Fc1cc(F)c(S)cn1: FC1=CC(F)C(=S)C=N1, 35.2, 35.6
O=NC(S)CCCO: OCCCC(S)=NO, -22.2, -21.2
O=NC(S)CCCO: OCCC=C(S)NO, -4.7, -4.3
O=NC(S)CCCO: OCCCC(=S)NO, -22.8, -21.3
ON=CC1CNCN1: O=NCC1CNCN1, 16.1, 15.7
C=C(O)CC(F)(F)F: CC(=O)CC(F)(F)F, -10.6, -11.0
C=C(O)CC(F)(F)F: CC(O)=CC(F)(F)F, -2.6, -2.6
CCCC(=O)C=CO: CCCC(O)=CC=O, 0.5, 0.3
CCCC(=O)C=CO: CCC=C(O)C=CO, 16.4, 15.8
CCCC(=O)C=CO: CCC=C(O)CC=O, 13.5, 12.6
CCCC(=O)C=CO: CCCC(=O)CC=O, 4.6, 3.0
CCCOC[N+](=O)[O-]: CCCOC=[N+]([O-])O, 14.5, 14.3
NC=CC=CCN: N=CCC=CCN, 3.4, 3.2